Relaxed molecules: calculated positions (Å); atoms in the order of the SMILES, hydrogens last

## C[S@](=O)/C=C/OCB(O)O

atom x y z
C1 3.19 1.67 0.51
S2 2.50 0.40 1.58
O3 3.43 -0.75 1.50
C4 1.10 0.05 0.58
C5 -0.09 0.04 1.19
O6 -1.29 -0.24 0.65
C7 -1.30 -0.60 -0.74
B8 -2.80 -0.92 -1.14
O9 -3.04 -1.27 -2.43
O10 -3.81 -0.86 -0.24
H11 3.38 1.23 -0.46
H12 4.13 1.99 0.97
H13 2.50 2.50 0.44
H14 1.27 -0.22 -0.45
H15 -0.18 0.29 2.24
H16 -0.66 -1.47 -0.90
H17 -0.90 0.22 -1.33
H18 -3.97 -1.45 -2.59
H19 -3.48 -0.61 0.63

Bonds of each atom but hydrogen, with their lengths:
C1: S2 1.80, H11 1.08, H12 1.09, H13 1.08
S2: C1 1.80, O3 1.48, C4 1.76
O3: S2 1.48
C4: S2 1.76, C5 1.34, H14 1.08
C5: C4 1.34, O6 1.35, H15 1.08
O6: C5 1.35, C7 1.44
C7: O6 1.44, B8 1.59, H16 1.09, H17 1.09
B8: C7 1.59, O9 1.36, O10 1.35
O9: B8 1.36, H18 0.96
O10: B8 1.35, H19 0.96

Double bonds: S2=O3, C4=C5

Angles: C1–S2–O3 106°, C1–S2–C4 96°, O3–S2–C4 108°, S2–C4–C5 117°, C4–C5–O6 128°, C5–O6–C7 117°, O6–C7–B8 108°, C7–B8–O9 117°, C7–B8–O10 122°, O9–B8–O10 121°

## CSC(=O)CCN

atom x y z
C1 1.21 -2.82 0.69
S2 0.58 -2.00 -0.78
C3 0.33 -0.38 -0.10
O4 0.57 -0.13 1.06
C5 -0.17 0.63 -1.11
C6 -0.54 1.95 -0.46
N7 -1.67 1.77 0.45
H8 0.47 -2.77 1.49
H9 2.13 -2.33 1.02
H10 1.41 -3.85 0.41
H11 -1.04 0.20 -1.62
H12 0.61 0.77 -1.85
H13 -0.84 2.64 -1.24
H14 0.34 2.36 0.03
H15 -1.35 1.30 1.29
H16 -2.04 2.66 0.73

Bonds of each atom but hydrogen, with their lengths:
C1: S2 1.80, H8 1.09, H9 1.09, H10 1.09
S2: C1 1.80, C3 1.77
C3: S2 1.77, O4 1.21, C5 1.51
O4: C3 1.21
C5: C3 1.51, C6 1.52, H11 1.10, H12 1.08
C6: C5 1.52, N7 1.46, H13 1.08, H14 1.09
N7: C6 1.46, H15 1.01, H16 1.00

Double bond: C3=O4

Angles: C1–S2–C3 99°, S2–C3–O4 122°, S2–C3–C5 114°, O4–C3–C5 125°, C3–C5–C6 112°, C5–C6–N7 110°

## C/N=C(/Cc1ccc(F)cc1)OC(C)=O

atom x y z
C1 3.04 -1.06 -1.60
N2 2.46 0.22 -1.24
C3 1.69 0.32 -0.25
C4 1.05 1.60 0.18
C5 -0.46 1.48 0.18
C6 -1.15 1.37 -1.03
C7 -2.53 1.23 -1.05
C8 -3.21 1.20 0.16
F9 -4.55 1.06 0.15
C10 -2.56 1.30 1.37
C11 -1.18 1.44 1.37
O12 1.37 -0.74 0.62
C13 0.53 -1.70 0.14
C14 0.19 -2.68 1.23
O15 0.13 -1.73 -0.99
H16 2.43 -1.50 -2.38
H17 3.09 -1.76 -0.76
H18 4.04 -0.89 -1.98
H19 1.38 2.38 -0.50
H20 1.39 1.84 1.19
H21 -0.60 1.38 -1.96
H22 -3.08 1.14 -1.97
H23 -3.13 1.27 2.29
H24 -0.65 1.52 2.32
H25 1.09 -3.01 1.74
H26 -0.45 -2.17 1.96
H27 -0.34 -3.52 0.80

Bonds of each atom but hydrogen, with their lengths:
C1: N2 1.45, H16 1.08, H17 1.09, H18 1.08
N2: C1 1.45, C3 1.26
C3: N2 1.26, C4 1.49, O12 1.41
C4: C3 1.49, C5 1.51, H19 1.09, H20 1.09
C5: C4 1.51, C6 1.40, C11 1.39
C6: C5 1.40, C7 1.39, H21 1.08
C7: C6 1.39, C8 1.39, H22 1.08
C8: C7 1.39, F9 1.35, C10 1.38
F9: C8 1.35
C10: C8 1.38, C11 1.39, H23 1.08
C11: C5 1.39, C10 1.39, H24 1.09
O12: C3 1.41, C13 1.36
C13: O12 1.36, C14 1.50, O15 1.20
C14: C13 1.50, H25 1.09, H26 1.10, H27 1.08
O15: C13 1.20

Double bonds: N2=C3, C13=O15
Aromatic bonds: C5:C6, C5:C11, C6:C7, C7:C8, C8:C10, C10:C11

Angles: C1–N2–C3 121°, N2–C3–C4 124°, N2–C3–O12 124°, C4–C3–O12 112°, C3–C4–C5 111°, C4–C5–C6 120°, C4–C5–C11 121°, C6–C5–C11 119°, C5–C6–C7 121°, C6–C7–C8 118°, C7–C8–F9 119°, C7–C8–C10 122°, F9–C8–C10 119°, C8–C10–C11 118°, C5–C11–C10 121°, C3–O12–C13 117°, O12–C13–C14 110°, O12–C13–O15 124°, C14–C13–O15 126°

## CSC[C@](N)(C#N)[S@](C)=O

atom x y z
C1 -0.84 1.00 -2.71
S2 0.37 1.80 -1.63
C3 1.17 0.37 -0.86
C4 0.66 0.08 0.56
N5 0.59 1.20 1.48
C6 1.48 -0.99 1.14
N7 2.13 -1.84 1.58
S8 -1.11 -0.51 0.41
C9 -1.24 -1.30 2.01
O10 -1.13 -1.58 -0.62
H11 -1.37 1.81 -3.20
H12 -1.54 0.38 -2.16
H13 -0.33 0.40 -3.46
H14 2.23 0.59 -0.79
H15 1.04 -0.51 -1.49
H16 1.50 1.42 1.86
H17 0.24 2.00 0.97
H18 -0.61 -2.18 2.02
H19 -0.95 -0.58 2.78
H20 -2.29 -1.58 2.12

Bonds of each atom but hydrogen, with their lengths:
C1: S2 1.81, H11 1.08, H12 1.08, H13 1.09
S2: C1 1.81, C3 1.81
C3: S2 1.81, C4 1.54, H14 1.08, H15 1.09
C4: C3 1.54, N5 1.45, C6 1.47, S8 1.87
N5: C4 1.45, H16 1.01, H17 1.01
C6: C4 1.47, N7 1.16
N7: C6 1.16
S8: C4 1.87, C9 1.79, O10 1.49
C9: S8 1.79, H18 1.08, H19 1.09, H20 1.09
O10: S8 1.49

Double bond: S8=O10
Triple bond: C6#N7

Angles: C1–S2–C3 102°, S2–C3–C4 113°, C3–C4–N5 117°, C3–C4–C6 109°, C3–C4–S8 107°, N5–C4–C6 110°, N5–C4–S8 104°, C6–C4–S8 109°, C4–C6–N7 179°, C4–S8–C9 98°, C4–S8–O10 107°, C9–S8–O10 108°

## C=C/C=C\C=N/SC

atom x y z
C1 0.74 0.86 3.84
C2 0.33 0.42 2.64
C3 0.90 0.92 1.40
C4 0.56 0.55 0.15
C5 -0.45 -0.44 -0.18
N6 -0.80 -0.82 -1.35
S7 -0.05 -0.16 -2.71
C8 -0.97 -1.09 -3.94
H9 0.30 0.48 4.75
H10 1.51 1.61 3.93
H11 -0.44 -0.33 2.59
H12 1.67 1.68 1.52
H13 1.08 1.01 -0.68
H14 -0.99 -0.92 0.63
H15 -2.03 -0.86 -3.87
H16 -0.59 -0.77 -4.91
H17 -0.79 -2.15 -3.82

Bonds of each atom but hydrogen, with their lengths:
C1: C2 1.34, H9 1.08, H10 1.08
C2: C1 1.34, C3 1.45, H11 1.08
C3: C2 1.45, C4 1.35, H12 1.09
C4: C3 1.35, C5 1.45, H13 1.08
C5: C4 1.45, N6 1.28, H14 1.09
N6: C5 1.28, S7 1.69
S7: N6 1.69, C8 1.80
C8: S7 1.80, H15 1.09, H16 1.09, H17 1.08

Double bonds: C1=C2, C3=C4, C5=N6

Angles: C1–C2–C3 122°, C2–C3–C4 127°, C3–C4–C5 125°, C4–C5–N6 127°, C5–N6–S7 120°, N6–S7–C8 97°

## NC[C@H]1C[C@H]1/C=C\CCl

atom x y z
N1 1.77 -1.50 -0.35
C2 1.96 -0.23 0.33
C3 0.86 -0.03 1.33
C4 0.45 1.34 1.77
C5 -0.47 0.56 0.87
C6 -0.64 0.99 -0.53
C7 -1.48 0.45 -1.43
C8 -2.36 -0.72 -1.17
Cl9 -1.71 -2.17 -2.01
H10 2.52 -1.67 -1.01
H11 0.91 -1.49 -0.88
H12 2.92 -0.27 0.86
H13 2.01 0.64 -0.34
H14 0.77 -0.82 2.06
H15 0.16 1.49 2.80
H16 0.96 2.18 1.32
H17 -1.34 0.13 1.35
H18 -0.03 1.82 -0.86
H19 -1.50 0.86 -2.43
H20 -2.42 -0.98 -0.12
H21 -3.36 -0.57 -1.57

Bonds of each atom but hydrogen, with their lengths:
N1: C2 1.45, H10 1.01, H11 1.01
C2: N1 1.45, C3 1.50, H12 1.10, H13 1.10
C3: C2 1.50, C4 1.50, C5 1.53, H14 1.08
C4: C3 1.50, C5 1.50, H15 1.08, H16 1.08
C5: C3 1.53, C4 1.50, C6 1.47, H17 1.08
C6: C5 1.47, C7 1.34, H18 1.08
C7: C6 1.34, C8 1.49, H19 1.08
C8: C7 1.49, Cl9 1.80, H20 1.08, H21 1.09
Cl9: C8 1.80

Double bond: C6=C7

Angles: N1–C2–C3 109°, C2–C3–C4 121°, C2–C3–C5 119°, C4–C3–C5 60°, C3–C4–C5 61°, C3–C5–C4 59°, C3–C5–C6 120°, C4–C5–C6 119°, C5–C6–C7 126°, C6–C7–C8 125°, C7–C8–Cl9 110°